# Conformers, calculated (isolated molecules, atoms numbered as in the SMILES, hydrogens last, from a machine-learned potential, ±0.4 kJ/mol)

## COC(=O)CC(C)(C)C(=O)O

conformer: shape, ΔE (kJ/mol)
- 1: C1-O2-C3-O4 -1°; O2-C3-C5-C6 175°; C3-C5-C6-C7 174°; C5-C6-C9-O10 35°; C6-C9-O11-H23 -178°, 0.00
- 2: C1-O2-C3-O4 1°; O2-C3-C5-C6 -171°; C3-C5-C6-C7 -173°; C5-C6-C9-O10 146°; C6-C9-O11-H23 -178°, 0.36
- 3: C1-O2-C3-O4 2°; O2-C3-C5-C6 56°; C3-C5-C6-C7 173°; C5-C6-C9-O10 133°; C6-C9-O11-H23 -178°, 3.39
- 4: C1-O2-C3-O4 0°; O2-C3-C5-C6 -180°; C3-C5-C6-C7 -62°; C5-C6-C9-O10 -1°; C6-C9-O11-H23 180°, 5.25
- 5: C1-O2-C3-O4 0°; O2-C3-C5-C6 103°; C3-C5-C6-C7 69°; C5-C6-C9-O10 -5°; C6-C9-O11-H23 179°, 5.73

## COC(=O)CC(C)(C)C(C)(C)C

- 1: C1-O2-C3-O4 2°; O2-C3-C5-C6 104°; C3-C5-C6-C7 73°; C5-C6-C9-C10 -46°, 0.00
- 2: C1-O2-C3-O4 0°; O2-C3-C5-C6 -94°; C3-C5-C6-C7 70°; C5-C6-C9-C10 75°, 2.88
- 3: C1-O2-C3-O4 -2°; O2-C3-C5-C6 -112°; C3-C5-C6-C7 -62°; C5-C6-C9-C10 44°, 3.63
- 4: C1-O2-C3-O4 2°; O2-C3-C5-C6 73°; C3-C5-C6-C7 -70°; C5-C6-C9-C10 162°, 4.50

## COC(=O)CC(C)(C)C(N)=O

- 1: C1-O2-C3-O4 -1°; O2-C3-C5-C6 175°; C3-C5-C6-C7 175°; C5-C6-C9-N10 -137°; C6-C9-N10-H23 27°, 0.00
- 2: C1-O2-C3-O4 2°; O2-C3-C5-C6 -153°; C3-C5-C6-C7 42°; C5-C6-C9-N10 64°; C6-C9-N10-H23 -176°; hydrogen bond N10-H···O4 1.92 Å, 2.83
- 3: C1-O2-C3-O4 -1°; O2-C3-C5-C6 -107°; C3-C5-C6-C7 -69°; C5-C6-C9-N10 134°; C6-C9-N10-H23 -180°, 8.99
- 4: C1-O2-C3-O4 0°; O2-C3-C5-C6 105°; C3-C5-C6-C7 -53°; C5-C6-C9-N10 177°; C6-C9-N10-H23 11°, 11.15